**Bond dissociation enthalpies of CN(CC=O)C(=O)Cc1ccccc1 (computed, isolated molecules, 298.15 K, ±2 kJ/mol)**

bond  radicals formed                   bond dissociation enthalpy (kJ/mol)
C-C   CN([C]=O)CC=O + [CH2]c1ccccc1     314
C-C   [CH2]N(C)C(=O)Cc1ccccc1 + [CH]=O  317
C-N   C[N]C(=O)Cc1ccccc1 + [CH2]C=O     345
C-H   CN([CH]C=O)C(=O)Cc1ccccc1 + [H]   348
C-H   CN(CC=O)C(=O)[CH]c1ccccc1 + [H]   366
C-H   CN(C[C]=O)C(=O)Cc1ccccc1 + [H]    374
C-N   [CH3] + O=CC[N]C(=O)Cc1ccccc1     380
C-N   C[N]CC=O + O=[C]Cc1ccccc1         386
C-H   [CH2]N(CC=O)C(=O)Cc1ccccc1 + [H]  394
C-C   [CH2]C(=O)N(C)CC=O + [c]1ccccc1   418
C-H   CN(CC=O)C(=O)Cc1c[c]ccc1 + [H]    472
C-H   CN(CC=O)C(=O)Cc1[c]cccc1 + [H]    472
C-H   CN(CC=O)C(=O)Cc1cc[c]cc1 + [H]    472